## Calculated tautomers (isolated molecules, 298.15 K, from a machine-learned potential, ±2 kJ/mol)

tautomer A	tautomer B	ΔH (A to B) (kJ/mol)	ΔG (A to B) (kJ/mol)	B at equilibrium (%)
C=CCCNC(O)C(N)=C1CC1	C=CCCNC(=O)C(N)C1CC1	-149	-147	>99
C=CCCNC(O)C(=N)C1CC1	C=CCCNC(=O)C(N)C1CC1	-88	-89	>99
C=CCCNC(O)=C(N)C1CC1	C=CCCNC(=O)C(N)C1CC1	-93	-95	>99
C=CCCN=C(O)C(N)C1CC1	C=CCCNC(=O)C(N)C1CC1	-65	-65	>99
CC=C1C=CC=C(CN)N1	CCc1cccc(CN)n1	-82	-82	>99
[N-]=[N+]=NC(O)=C[N+](=O)[O-]	[N-]=[N+]=NC(=O)C[N+](=O)[O-]	-24	-30	>99
[N-]=[N+]=NC(=O)C=[N+]([O-])O	[N-]=[N+]=NC(=O)C[N+](=O)[O-]	-16	-21	>99
[N-]=[N+]=NC(O)=C=[N+]([O-])O	[N-]=[N+]=NC(=O)C[N+](=O)[O-]	-230	-229	>99
CC(=O)C1C=c2cccc(Cl)c2=N1	CC(=O)c1cc2cccc(Cl)c2[nH]1	-148	-148	>99
C=C(O)C1C=c2cccc(Cl)c2=N1	CC(=O)c1cc2cccc(Cl)c2[nH]1	-200	-202	>99
CC(O)=C1C=c2cccc(Cl)c2=N1	CC(=O)c1cc2cccc(Cl)c2[nH]1	-99	-101	>99
C=C(O)c1cc2cccc(Cl)c2[nH]1	CC(=O)c1cc2cccc(Cl)c2[nH]1	-58	-61	>99